Computed enthalpies of isomers (gas phase, 298.15 K):

C3H6BrN (±0.011 eV):

isomer: ΔH relative to the lowest isomer listed (eV)
- Br[C@@H]1CCN1: 0.670
- C/C(Br)=C/N: 0.063
- C/N=C(/C)Br: 0.000

C6H12N2O5S (±0.01 eV):

- CO[C@@H]([N+](=O)[O-])S(=O)(=O)[C@@H]1CCCN1: 0.012
- CO[C@@H]([N+](=O)[O-])S(=O)(=O)[C@H]1CCCN1: 0.000

C5H10O2S (±0.016 eV):

- COCCSCC=O: 1.555
- CO[C@@H]1CO[C@@H](S)C1: 1.452
- COCSCC(C)=O: 1.195
- CO[C@@H]1C[C@H](S)CO1: 1.172
- O=CCSCCCO: 1.055
- OC[C@@H]1CO[C@@H](S)C1: 1.049
- OC[C@@H]1C[C@@H](S)CO1: 1.022
- CS[C@@H]1C[C@H](O)CO1: 0.994
- CS[C@@H]1CO[C@@H](O)C1: 0.821
- O[C@@H]1CCC[C@@H](S)O1: 0.560
- CCSCOC(C)=O: 0.339
- CCCSCC(=O)O: 0.000

C12H18ClN3O5S (±0.04 eV):

- C[C@@](Cl)(Oc1ccc(CCOC=O)c(N)c1NN)S(C)(=O)=O: 0.555
- CC(C)(C)CS(=O)(=O)[C@@H](CO)COc1nc(Cl)nc(C=O)n1: 0.000

C9H11FO (±0.009 eV):

- C=C/C=C(\C(=O)F)C1CCC1: 0.032
- C=C/C=C(/C(=O)F)C1CCC1: 0.000

C5H7NO (±0.014 eV):

- C=CC1=NOCC1: 1.172
- N#CC/C=C/CO: 0.000

C13H18F3N2O3PS (±0.014 eV):

- CN(C)c1ccc(/C=N\O)c([P@@](CC(F)(F)F)CS(C)(=O)=O)c1: 0.053
- CN(C)c1ccc(/C=N/O)c([P@@](CC(F)(F)F)CS(C)(=O)=O)c1: 0.000

C16H34N2Si (±0.013 eV):

- CC(C)(C)[C@@H]1CC[C@@H]2NCCNC[C@@H]2[C@@H]1[Si](C)(C)C: 0.309
- CC(C)(C)[C@@H]1CC[C@@H]2NCCNC[C@H]2[C@@H]1[Si](C)(C)C: 0.115
- CC(C)(C)[C@@H]1CC[C@H]2NCCNC[C@@H]2[C@@H]1[Si](C)(C)C: 0.113
- CC(C)(C)[C@@H]1CC[C@@H]2NCCNC[C@H]2[C@H]1[Si](C)(C)C: 0.000